Bond lengths and angles, computed (gas phase, atoms numbered as in the SMILES, hydrogens last):

O=C1[C@H]([C@@H]2CO2)CC[C@@H]1c1ccc(Cl)cc1:

| bond | length (Å) |
| --- | --- |
| O1=C2 | 1.205 |
| C2-C3 | 1.532 |
| C3-C4 | 1.510 |
| C4-C5 | 1.460 |
| C5-O6 | 1.438 |
| C3-C7 | 1.534 |
| C7-C8 | 1.533 |
| C8-C9 | 1.532 |
| C9-C10 | 1.500 |
| C10:C11 | 1.392 |
| C11:C12 | 1.391 |
| C12:C13 | 1.386 |
| C13-Cl14 | 1.733 |
| C13:C15 | 1.389 |
| C15:C16 | 1.388 |
| C9-C2 | 1.531 |
| C16:C10 | 1.397 |
| O6-C4 | 1.434 |
| C3-H17 | 1.091 |
| C4-H18 | 1.086 |
| C5-H19 | 1.082 |
| C5-H20 | 1.081 |
| C7-H21 | 1.089 |
| C7-H22 | 1.091 |
| C8-H23 | 1.090 |
| C8-H24 | 1.088 |
| C9-H25 | 1.097 |
| C11-H26 | 1.082 |
| C12-H27 | 1.080 |
| C15-H28 | 1.080 |
| C16-H29 | 1.083 |

| angle | value (degrees) |
| --- | --- |
| O1-C2-C3 | 125.1 |
| O1-C2-C9 | 125.7 |
| C3-C2-C9 | 109.2 |
| C2-C3-C4 | 110.4 |
| C2-C3-C7 | 103.7 |
| C4-C3-C7 | 111.6 |
| C3-C4-C5 | 123.7 |
| C3-C4-O6 | 116.2 |
| C5-C4-O6 | 59.6 |
| C4-C5-O6 | 59.3 |
| C5-O6-C4 | 61.1 |
| C3-C7-C8 | 104.2 |
| C7-C8-C9 | 103.6 |
| C8-C9-C10 | 116.7 |

C#CC/N=C\C[N+](=O)[O-]:

| bond | length (Å) |
| --- | --- |
| C1#C2 | 1.205 |
| C2-C3 | 1.463 |
| C3-N4 | 1.468 |
| N4=C5 | 1.267 |
| C5-C6 | 1.508 |
| C6-N7 | 1.492 |
| N7=O8 | 1.221 |
| N7-O9 | 1.220 |
| C1-H10 | 1.062 |
| C3-H11 | 1.087 |
| C3-H12 | 1.094 |
| C5-H13 | 1.086 |
| C6-H14 | 1.088 |
| C6-H15 | 1.084 |

| angle | value (degrees) |
| --- | --- |
| C1-C2-C3 | 178.4 |
| C2-C3-N4 | 113.0 |
| C3-N4-C5 | 118.6 |
| N4-C5-C6 | 126.8 |
| C5-C6-N7 | 109.0 |
| C6-N7-O8 | 116.6 |
| C6-N7-O9 | 117.6 |
| O8-N7-O9 | 125.8 |

C1OOCC1[C@@H]1CO1:

| bond | length (Å) |
| --- | --- |
| C1-O2 | 1.420 |
| O2-O3 | 1.456 |
| O3-C4 | 1.422 |
| C4-C5 | 1.537 |
| C5-C6 | 1.499 |
| C6-C7 | 1.461 |
| C7-O8 | 1.431 |
| C5-C1 | 1.532 |
| O8-C6 | 1.427 |
| C1-H9 | 1.088 |
| C1-H10 | 1.090 |
| C4-H11 | 1.093 |
| C4-H12 | 1.087 |
| C5-H13 | 1.089 |
| C6-H14 | 1.087 |
| C7-H15 | 1.083 |
| C7-H16 | 1.082 |

| angle | value (degrees) |
| --- | --- |
| O2-C1-C5 | 104.5 |
| C1-O2-O3 | 101.2 |
| O2-O3-C4 | 102.2 |
| O3-C4-C5 | 105.7 |
| C4-C5-C6 | 111.9 |
| C4-C5-C1 | 100.6 |
| C6-C5-C1 | 112.1 |
| C5-C6-C7 | 122.0 |
| C5-C6-O8 | 115.6 |
| C7-C6-O8 | 59.4 |
| C6-C7-O8 | 59.1 |
| C7-O8-C6 | 61.5 |

CSCN(C)C(C)=O:

| bond | length (Å) |
| --- | --- |
| C1-S2 | 1.802 |
| S2-C3 | 1.810 |
| C3-N4 | 1.443 |
| N4-C5 | 1.448 |
| N4-C6 | 1.367 |
| C6-C7 | 1.511 |
| C6=O8 | 1.222 |
| C1-H9 | 1.087 |
| C1-H10 | 1.087 |
| C1-H11 | 1.087 |
| C3-H12 | 1.085 |
| C3-H13 | 1.090 |
| C5-H14 | 1.091 |
| C5-H15 | 1.092 |
| C5-H16 | 1.082 |
| C7-H17 | 1.089 |
| C7-H18 | 1.084 |
| C7-H19 | 1.089 |

| angle | value (degrees) |
| --- | --- |
| C1-S2-C3 | 99.3 |
| S2-C3-N4 | 114.6 |
| C3-N4-C5 | 115.8 |
| C3-N4-C6 | 118.7 |
| C5-N4-C6 | 125.3 |
| N4-C6-C7 | 117.4 |
| N4-C6-O8 | 121.7 |
| C7-C6-O8 | 120.9 |

CS[C@@H]1S[C@@H](NO)NC(N)(N)[C@H]1S(N)(=O)=O:

| bond | length (Å) |
| --- | --- |
| C1-S2 | 1.803 |
| S2-C3 | 1.815 |
| C3-S4 | 1.822 |
| S4-C5 | 1.840 |
| C5-N6 | 1.447 |
| N6-O7 | 1.434 |
| C5-N8 | 1.430 |
| N8-C9 | 1.451 |
| C9-N10 | 1.454 |
| C9-N11 | 1.454 |
| C9-C12 | 1.579 |
| C12-S13 | 1.803 |
| S13-N14 | 1.641 |
| S13=O15 | 1.438 |
| S13=O16 | 1.425 |
| C12-C3 | 1.528 |
| C1-H17 | 1.085 |
| C1-H18 | 1.087 |
| C1-H19 | 1.088 |
| C3-H20 | 1.091 |
| C5-H21 | 1.089 |
| N6-H22 | 1.015 |
| O7-H23 | 0.960 |
| N8-H24 | 1.013 |
| N10-H25 | 1.013 |
| N10-H26 | 1.012 |
| N11-H27 | 1.013 |
| N11-H28 | 1.013 |
| C12-H29 | 1.090 |
| N14-H30 | 1.012 |
| N14-H31 | 1.011 |

| angle | value (degrees) |
| --- | --- |
| C1-S2-C3 | 102.6 |
| S2-C3-S4 | 106.3 |
| S2-C3-C12 | 117.0 |
| S4-C3-C12 | 110.8 |
| C3-S4-C5 | 99.6 |
| S4-C5-N6 | 105.8 |
| S4-C5-N8 | 112.0 |
| N6-C5-N8 | 113.5 |
| C5-N6-O7 | 108.4 |
| C5-N8-C9 | 115.7 |
| N8-C9-N10 | 103.3 |
| N8-C9-N11 | 106.4 |
| N8-C9-C12 | 112.9 |
| N10-C9-N11 | 118.1 |

CS[C@@H]1S[C@H](NO)NC(N)(N)[C@H]1S(N)(=O)=O:

| bond | length (Å) |
| --- | --- |
| C1-S2 | 1.802 |
| S2-C3 | 1.821 |
| C3-S4 | 1.813 |
| S4-C5 | 1.831 |
| C5-N6 | 1.450 |
| N6-O7 | 1.434 |
| C5-N8 | 1.431 |
| N8-C9 | 1.451 |
| C9-N10 | 1.453 |
| C9-N11 | 1.453 |
| C9-C12 | 1.569 |
| C12-S13 | 1.828 |
| S13-N14 | 1.626 |
| S13=O15 | 1.427 |
| S13=O16 | 1.433 |
| C12-C3 | 1.534 |
| C1-H17 | 1.086 |
| C1-H18 | 1.087 |
| C1-H19 | 1.087 |
| C3-H20 | 1.088 |
| C5-H21 | 1.089 |
| N6-H22 | 1.015 |
| O7-H23 | 0.959 |
| N8-H24 | 1.014 |
| N10-H25 | 1.013 |
| N10-H26 | 1.011 |
| N11-H27 | 1.013 |
| N11-H28 | 1.012 |
| C12-H29 | 1.091 |
| N14-H30 | 1.010 |
| N14-H31 | 1.014 |

| angle | value (degrees) |
| --- | --- |
| C1-S2-C3 | 99.3 |
| S2-C3-S4 | 104.4 |
| S2-C3-C12 | 113.3 |
| S4-C3-C12 | 112.8 |
| C3-S4-C5 | 95.6 |
| S4-C5-N6 | 106.1 |
| S4-C5-N8 | 112.1 |
| N6-C5-N8 | 108.5 |
| C5-N6-O7 | 107.4 |
| C5-N8-C9 | 116.9 |
| N8-C9-N10 | 103.4 |
| N8-C9-N11 | 106.3 |
| N8-C9-C12 | 112.5 |
| N10-C9-N11 | 118.7 |